Computed acidities (isolated molecules, 298.15 K, ±0.5 kcal/mol):

CC(=O)OC(C)[N+](=O)[O-]

ion formed: atom, deprotonation enthalpy (kcal/mol)
CC(=O)O[C-](C)[N+](=O)[O-]: C, 352.1
[CH2-]C(=O)OC(C)[N+](=O)[O-]: C, 357.9

CSCNOC(C)=O

[CH2-]C(=O)ONCSC: C, 363.4

O=C(CCl)C(O)O

O=C([CH-]Cl)C(O)O: C, 341.5
O=C(CCl)C([O-])O: O, 345.8
O=C(CCl)[C-](O)O: C, 355.1